Bonds broken and formed, calculated (gas phase, 298.15 K, bond dissociation enthalpies in kcal/mol, from a machine-learned potential, ±0.5 kcal/mol):

CC(=O)c1cscc1O + methane, C → COc1cscc1C(C)=O + hydrogen, [H][H]
Broken: O-H in CC(=O)c1cscc1O 89.5, C-H in methane, C 104.7
Formed: O-C in COc1cscc1C(C)=O 61.4, H-H in hydrogen, [H][H] 104.1
ΔH = 194.2 - 165.5 = 28.7 kcal/mol

N#Cc1cnc(C2CC2)cn1 + methane, C → acetonitrile, CC#N + c1cnc(C2CC2)cn1
Broken: C-C in N#Cc1cnc(C2CC2)cn1 126.3, C-H in methane, C 104.7
Formed: C-C in acetonitrile, CC#N 122.3, C-H in c1cnc(C2CC2)cn1 108.1
ΔH = 231.0 - 230.4 = 0.6 kcal/mol

CN(C)C(=O)Cc1ccc([N+](=O)[O-])cc1 + hydrogen, [H][H] → dimethylamine, CNC + O=CCc1ccc([N+](=O)[O-])cc1
Broken: N-C in CN(C)C(=O)Cc1ccc([N+](=O)[O-])cc1 91.5, H-H in hydrogen, [H][H] 104.1
Formed: N-H in dimethylamine, CNC 93.8, C-H in O=CCc1ccc([N+](=O)[O-])cc1 89.2
ΔH = 195.6 - 183.0 = 12.6 kcal/mol

COCN=CCOC(C)=O + hydrogen peroxide, OO → water, O + COCN=C(O)COC(C)=O
Broken: H-C in COCN=CCOC(C)=O 97.8, O-O in hydrogen peroxide, OO 50.1
Formed: H-O in water, O 118.6, C-O in COCN=C(O)COC(C)=O 108.7
ΔH = 147.9 - 227.3 = -79.4 kcal/mol